Geometry, calculated (gas phase, Å, at the energy minimum)

Fc1ccc([C@H]2C[C@@H]2c2ccncc2)cc1, C14H12FN

28
C14H12FN
H -1.2369 3.6496 -3.5041
H -1.4129 -0.1077 -0.6568
H 0.7104 -2.9571 1.4376
C -0.9882 -0.1905 3.5342
H 1.0086 -1.6407 -1.8042
H -0.0996 -3.4564 3.7422
H -1.4703 0.5635 4.1379
C 0.0194 0.9498 -1.8900
H 1.5634 -0.1195 0.0810
H -1.9309 1.8619 -1.9456
C -0.5326 0.0797 2.2494
C 0.2361 -2.1827 2.0251
C 0.0824 -0.9090 1.4803
C 1.6028 2.1140 -3.2717
F -1.2573 -1.7389 5.2780
N 0.7147 3.0298 -3.6692
C -0.5205 2.9061 -3.1790
C 0.5910 -0.5972 0.1147
H -0.6605 1.0708 1.8346
H 2.6027 2.2187 -3.6729
C -0.2112 -2.4736 3.3097
C -0.3722 -0.1229 -0.9515
C 0.2628 -1.4916 -1.0374
C 1.3119 1.0736 -2.4009
H 2.0926 0.3745 -2.1326
C -0.8163 -1.4673 4.0384
H -0.3791 -2.3384 -0.8448
C -0.9105 1.9014 -2.3023

Rotational constants (GHz): 1.742, 0.208, 0.195

C/N=C(\Br)CCF, C4H7BrFN

14
C4H7BrFN
H -0.5572 0.9589 -2.8289
H -0.7940 -1.4397 1.9107
H -0.0329 2.5345 -2.2042
H 1.7865 -0.3077 0.7217
Br -1.6453 -1.0797 -0.8187
N 0.3507 0.9321 -0.9463
C 0.0246 -0.1359 -0.3973
H 1.0522 -1.8635 0.2814
H 0.8093 -1.4711 2.6840
C 0.1708 -0.9406 1.9792
H -1.4860 1.7463 -1.5507
F -0.0453 0.3336 2.4772
C -0.4805 1.5827 -1.9381
C 0.8471 -0.8499 0.6299

Rotational constants (GHz): 2.103, 1.253, 0.911

COc1ccc(/N=C/C(=O)c2cccc(OC(F)(F)F)n2)cn1, C14H10F3N3O3

33
C14H10F3N3O3
F -1.1784 -1.1205 -3.1396
C 1.2394 -2.7144 1.6440
H 1.8990 -3.6198 5.4552
C -1.3607 2.5134 -1.4032
H 3.4508 -2.9427 4.9417
H 0.2310 -1.6056 0.1306
H -2.1998 2.8831 -5.0936
H 3.2179 -4.7133 4.9494
H 1.3949 -3.6045 1.0539
C 1.6832 -2.6816 2.9775
O -1.3008 3.1476 0.8659
H -2.1948 4.4461 -1.0674
N -0.2036 0.7174 1.6273
N -1.0554 1.5179 -2.2538
C 2.7431 -3.7529 4.7829
H 0.0385 0.4158 -0.4297
O 2.3073 -3.7825 3.4246
C -1.9814 2.8249 -4.0389
N 1.5073 -1.6553 3.7881
C 0.8722 -0.5850 3.2910
F -0.3131 -1.1861 -5.1025
C 0.6043 -1.6033 1.1455
F 0.7387 -0.2157 -3.5026
C 0.4218 -0.4881 1.9832
C -1.0195 2.3036 0.0444
H -2.7681 4.7412 -3.5069
C -2.2885 3.8408 -3.1522
H 0.7188 0.2517 3.9595
C -1.9749 3.6888 -1.8037
C -1.3640 1.6921 -3.5133
C -0.4610 -0.4385 -4.0230
C -0.3282 1.0219 0.3953
O -1.0761 0.7034 -4.4294

Rotational constants (GHz): 0.424, 0.120, 0.095